Tautomeric equilibria, computed (isolated molecules, 298.15 K, ±0.02 eV)

tautomer A	tautomer B	ΔH (A to B) (eV)	ΔG (A to B) (eV)
CC(C)c1nc2cc(Cl)ccc2[nH]1	CC(C)c1nc2ccc(Cl)cc2[nH]1	-0.003	-0.001
CC(C)=C1Nc2ccc(Cl)cc2N1	CC(C)c1nc2ccc(Cl)cc2[nH]1	-0.900	-0.828
CC(C)=C1Nc2ccc(F)cc2N1	CC(C)c1nc2ccc(F)cc2[nH]1	-0.912	-0.841
CC(C)c1nc2cc(F)ccc2[nH]1	CC(C)c1nc2ccc(F)cc2[nH]1	0.000	0.001
CC(C)c1nc2cc(N(C)C)ccc2[nH]1	CC(C)c1nc2ccc(N(C)C)cc2[nH]1	0.001	0.000
CC(C)=C1Nc2ccc(N(C)C)cc2N1	CC(C)c1nc2ccc(N(C)C)cc2[nH]1	-0.925	-0.849
CC(C)c1nc2cc(N)ccc2[nH]1	CC(C)c1nc2ccc(N)cc2[nH]1	-0.012	-0.010
CC(C)=C1Nc2ccc(N)cc2N1	CC(C)c1nc2ccc(N)cc2[nH]1	-0.915	-0.872
CC(C)=C1NC2=CCC(=O)C=C2N1	CC(C)c1nc2ccc(O)cc2[nH]1	-1.288	-1.221
CC(C)=c1nc2c([nH]1)=CCC(O)=C2	CC(C)c1nc2ccc(O)cc2[nH]1	-1.318	-1.279
CC(C)c1nc2c([nH]1)C=CC(=O)C2	CC(C)c1nc2ccc(O)cc2[nH]1	-0.547	-0.522
CC(C)c1nc2cc(S(C)(=O)=O)ccc2[nH]1	CC(C)c1nc2ccc(S(C)(=O)=O)cc2[nH]1	-0.010	-0.009
CC(C)=C1Nc2ccc(S(C)(=O)=O)cc2N1	CC(C)c1nc2ccc(S(C)(=O)=O)cc2[nH]1	-0.865	-0.795
CC(C)=C1Nc2ccc([N+](=O)[O-])cc2N1	CC(C)c1nc2ccc([N+](=O)[O-])cc2[nH]1	-0.853	-0.784
CC(C)c1nc2cc([N+](=O)[O-])ccc2[nH]1	CC(C)c1nc2ccc([N+](=O)[O-])cc2[nH]1	-0.008	-0.005
CC(C)=C1Nc2ccccc2N1	CC(C)c1nc2ccccc2[nH]1	-0.898	-0.828
CCc1ccc2[nH]c(C#N)nc2c1	CCc1ccc2nc(C#N)[nH]c2c1	-0.009	-0.008
CCc1ccc2c(c1)=NC(=C(O)O)N=2	CCc1ccc2nc(C(=O)O)[nH]c2c1	-1.190	-1.199
CCc1ccc2c(c1)=NC(C(=O)O)N=2	CCc1ccc2nc(C(=O)O)[nH]c2c1	-1.562	-1.543
CCc1ccc2[nH]c(C(=O)O)nc2c1	CCc1ccc2nc(C(=O)O)[nH]c2c1	-0.011	-0.010
CCc1ccc2c(c1)=NC(C(=O)OC)N=2	CCc1ccc2nc(C(=O)OC)[nH]c2c1	-1.448	-1.437
CCc1ccc2c(c1)=NC(=C(O)OC)N=2	CCc1ccc2nc(C(=O)OC)[nH]c2c1	-1.216	-1.239
CCc1ccc2[nH]c(C(=O)OC)nc2c1	CCc1ccc2nc(C(=O)OC)[nH]c2c1	-0.009	-0.005
CCc1ccc2[nH]c(CC)nc2c1	CCc1ccc2nc(CC)[nH]c2c1	-0.005	-0.003
CC=C1Nc2ccc(CC)cc2N1	CCc1ccc2nc(CC)[nH]c2c1	-0.908	-0.869